Computed conformers (gas phase, atoms numbered as in the SMILES, hydrogens last, from a machine-learned potential, ±0.4 kJ/mol):

**C=C[C@@H](S)OC/C=C\c1ccco1**

conformer	shape	relative energy (kJ/mol)
1	C1-C2-C3-S4 -123°; C2-C3-S4-H18 48°; C2-C3-O5-C6 163°; C3-O5-C6-C7 -77°; O5-C6-C7-C8 107°	0.00
2	C1-C2-C3-S4 -119°; C2-C3-S4-H18 -155°; C2-C3-O5-C6 171°; C3-O5-C6-C7 -68°; O5-C6-C7-C8 125°	3.15
3	C1-C2-C3-S4 -122°; C2-C3-S4-H18 51°; C2-C3-O5-C6 166°; C3-O5-C6-C7 -70°; O5-C6-C7-C8 140°	3.75
4	C1-C2-C3-S4 114°; C2-C3-S4-H18 -75°; C2-C3-O5-C6 159°; C3-O5-C6-C7 -78°; O5-C6-C7-C8 114°	11.61
5	C1-C2-C3-S4 -139°; C2-C3-S4-H18 45°; C2-C3-O5-C6 -75°; C3-O5-C6-C7 166°; O5-C6-C7-C8 -171°	11.84

**C=C[C@@H]([SiH3])OC/C=C/C(C)C**

conformer	shape	relative energy (kJ/mol)
1	C1-C2-C3-Si4 -105°; C2-C3-O5-C6 80°; C3-O5-C6-C7 73°; O5-C6-C7-C8 -120°; C7-C8-C9-C10 120°	0.00
2	C1-C2-C3-Si4 -104°; C2-C3-O5-C6 79°; C3-O5-C6-C7 -175°; O5-C6-C7-C8 123°; C7-C8-C9-C10 123°	2.60
3	C1-C2-C3-Si4 105°; C2-C3-O5-C6 70°; C3-O5-C6-C7 -174°; O5-C6-C7-C8 -118°; C7-C8-C9-C10 -118°	3.56
4	C1-C2-C3-Si4 -114°; C2-C3-O5-C6 134°; C3-O5-C6-C7 -70°; O5-C6-C7-C8 119°; C7-C8-C9-C10 123°	5.54
5	C1-C2-C3-Si4 -113°; C2-C3-O5-C6 132°; C3-O5-C6-C7 -68°; O5-C6-C7-C8 124°; C7-C8-C9-C10 4°	6.00

**C=C[C@@H]([SiH3])OC/C=C\C(C)C**

conformer	shape	relative energy (kJ/mol)
1	C1-C2-C3-Si4 108°; C2-C3-O5-C6 68°; C3-O5-C6-C7 175°; O5-C6-C7-C8 127°; C7-C8-C9-C10 -126°	0.00
2	C1-C2-C3-Si4 -114°; C2-C3-O5-C6 152°; C3-O5-C6-C7 -70°; O5-C6-C7-C8 114°; C7-C8-C9-C10 114°	0.60
3	C1-C2-C3-Si4 107°; C2-C3-O5-C6 69°; C3-O5-C6-C7 -176°; O5-C6-C7-C8 -113°; C7-C8-C9-C10 -118°	0.79
4	C1-C2-C3-Si4 103°; C2-C3-O5-C6 65°; C3-O5-C6-C7 -94°; O5-C6-C7-C8 128°; C7-C8-C9-C10 -138°	2.35
5	C1-C2-C3-Si4 -114°; C2-C3-O5-C6 150°; C3-O5-C6-C7 177°; O5-C6-C7-C8 -121°; C7-C8-C9-C10 -113°	4.59